# Electron affinities of radicals (computed, gas phase, 298.15 K, ±2 kJ/mol)

radical	anion	electron affinity (kJ/mol)
[O]CCCCC(Br)c1ccncc1	[O-]CCCCC(Br)c1ccncc1	238.7
[O]CC(Br)CCC1CO1	[O-]CC(Br)CCC1CO1	248.4
[O]B(O)CCCBr	[O-]B(O)CCCBr	326.1
[C]#CC(Cl)CCc1ccc(OC)cc1	[C-]#CC(Cl)CCc1ccc(OC)cc1	340.6